**Bond dissociation enthalpy by substituent (calculated, isolated molecules, 298.15 K, machine-learned potential, ±2 kJ/mol)**

substituent: molecule | product | bond dissociation enthalpy (kJ/mol)
- bromo: Fc1ccc(CCCBr)cc1 | [CH2]c1ccc(F)cc1 + [CH2]CBr | 320.0
- H: CCCc1ccc(F)cc1 | [CH2]C + [CH2]c1ccc(F)cc1 | 321.9
- cyclopropyl: Fc1ccc(CCCC2CC2)cc1 | [CH2]c1ccc(F)cc1 + [CH2]CC1CC1 | 324.7
- chloro: Fc1ccc(CCCCl)cc1 | [CH2]c1ccc(F)cc1 + [CH2]CCl | 327.4
- amino: NCCCc1ccc(F)cc1 | [CH2]CN + [CH2]c1ccc(F)cc1 | 327.6
- hydroxy: OCCCc1ccc(F)cc1 | [CH2]CO + [CH2]c1ccc(F)cc1 | 327.6
- acetamido: CC(=O)NCCCc1ccc(F)cc1 | [CH2]CNC(C)=O + [CH2]c1ccc(F)cc1 | 331.4

- acetoxy: COCC(=O)N(C)COC(C)=O | CO[CH]C(=O)N(C)COC(C)=O + [H] | 370.8
- methylsulfonyl: COCC(=O)N(C)CS(C)(=O)=O | CO[CH]C(=O)N(C)CS(C)(=O)=O + [H] | 372.7
- nitro: COCC(=O)N(C)C[N+](=O)[O-] | CO[CH]C(=O)N(C)C[N+](=O)[O-] + [H] | 373.2
- acetamido: COCC(=O)N(C)CNC(C)=O | CO[CH]C(=O)N(C)CNC(C)=O + [H] | 373.4
- bromo: COCC(=O)N(C)CBr | CO[CH]C(=O)N(C)CBr + [H] | 373.5
- methoxy: COCC(=O)N(C)COC | CO[CH]C(=O)N(C)COC + [H] | 373.7
- methylthio: COCC(=O)N(C)CSC | CO[CH]C(=O)N(C)CSC + [H] | 373.9
- mercapto: COCC(=O)N(C)CS | CO[CH]C(=O)N(C)CS + [H] | 374.0
- chloro: COCC(=O)N(C)CCl | CO[CH]C(=O)N(C)CCl + [H] | 374.3
- isopropyl: COCC(=O)N(C)CC(C)C | CO[CH]C(=O)N(C)CC(C)C + [H] | 374.5
- tert-butyl: COCC(=O)N(C)CC(C)(C)C | CO[CH]C(=O)N(C)CC(C)(C)C + [H] | 374.7
- hydroxy: COCC(=O)N(C)CO | CO[CH]C(=O)N(C)CO + [H] | 375.2
- carboxy: COCC(=O)N(C)CC(=O)O | CO[CH]C(=O)N(C)CC(=O)O + [H] | 375.6
- carbamoyl: COCC(=O)N(C)CC(N)=O | CO[CH]C(=O)N(C)CC(N)=O + [H] | 375.7
- phenyl: COCC(=O)N(C)Cc1ccccc1 | CO[CH]C(=O)N(C)Cc1ccccc1 + [H] | 376.1
- dimethylamino: COCC(=O)N(C)CN(C)C | CO[CH]C(=O)N(C)CN(C)C + [H] | 376.1
- cyclopropyl: COCC(=O)N(C)CC1CC1 | CO[CH]C(=O)N(C)CC1CC1 + [H] | 376.2
- trifluoromethyl: COCC(=O)N(C)CC(F)(F)F | CO[CH]C(=O)N(C)CC(F)(F)F + [H] | 376.3
- ethyl: CCCN(C)C(=O)COC | CCCN(C)C(=O)[CH]OC + [H] | 376.4
- aminomethyl: COCC(=O)N(C)CCN | CO[CH]C(=O)N(C)CCN + [H] | 376.5
- ethynyl: C#CCN(C)C(=O)COC | C#CCN(C)C(=O)[CH]OC + [H] | 376.6
- cyano: COCC(=O)N(C)CC#N | CO[CH]C(=O)N(C)CC#N + [H] | 376.8
- methyl: CCN(C)C(=O)COC | CCN(C)C(=O)[CH]OC + [H] | 376.9
- H: COCC(=O)N(C)C | CO[CH]C(=O)N(C)C + [H] | 377.3
- fluoro: COCC(=O)N(C)CF | CO[CH]C(=O)N(C)CF + [H] | 377.5
- vinyl: C=CCN(C)C(=O)COC | C=CCN(C)C(=O)[CH]OC + [H] | 378.2
- formyl: COCC(=O)N(C)CC=O | CO[CH]C(=O)N(C)CC=O + [H] | 378.3
- hydroxymethyl: COCC(=O)N(C)CCO | CO[CH]C(=O)N(C)CCO + [H] | 378.6
- benzyl: COCC(=O)N(C)CCc1ccccc1 | CO[CH]C(=O)N(C)CCc1ccccc1 + [H] | 379.5
- methoxycarbonyl: COCC(=O)N(C)CC(=O)OC | CO[CH]C(=O)N(C)CC(=O)OC + [H] | 381.0
- acetyl: COCC(=O)N(C)CC(C)=O | CO[CH]C(=O)N(C)CC(C)=O + [H] | 381.1

- dimethylamino: CN(C)c1cccc(CCC(=O)O)c1 | CN(C)c1[c]ccc(CCC(=O)O)c1 + [H] | 466.2
- tert-butyl: CC(C)(C)c1cccc(CCC(=O)O)c1 | CC(C)(C)c1[c]ccc(CCC(=O)O)c1 + [H] | 466.7
- carbamoyl: NC(=O)c1cccc(CCC(=O)O)c1 | NC(=O)c1[c]ccc(CCC(=O)O)c1 + [H] | 466.9
- acetyl: CC(=O)c1cccc(CCC(=O)O)c1 | CC(=O)c1[c]ccc(CCC(=O)O)c1 + [H] | 469.4
- cyclopropyl: O=C(O)CCc1cccc(C2CC2)c1 | O=C(O)CCc1cc[c]c(C2CC2)c1 + [H] | 470.3
- isopropyl: CC(C)c1cccc(CCC(=O)O)c1 | CC(C)c1[c]ccc(CCC(=O)O)c1 + [H] | 470.5
- vinyl: C=Cc1cccc(CCC(=O)O)c1 | C=Cc1[c]ccc(CCC(=O)O)c1 + [H] | 471.0
- phenyl: O=C(O)CCc1cccc(-c2ccccc2)c1 | O=C(O)CCc1cc[c]c(-c2ccccc2)c1 + [H] | 471.5
- aminomethyl: NCc1cccc(CCC(=O)O)c1 | NCc1[c]ccc(CCC(=O)O)c1 + [H] | 471.6
- methyl: Cc1cccc(CCC(=O)O)c1 | Cc1[c]ccc(CCC(=O)O)c1 + [H] | 471.7
- ethyl: CCc1cccc(CCC(=O)O)c1 | CCc1[c]ccc(CCC(=O)O)c1 + [H] | 471.8
- H: O=C(O)CCc1ccccc1 | O=C(O)CCc1cc[c]cc1 + [H] | 472.2
- benzyl: O=C(O)CCc1cccc(Cc2ccccc2)c1 | O=C(O)CCc1cc[c]c(Cc2ccccc2)c1 + [H] | 472.3
- hydroxymethyl: O=C(O)CCc1cccc(CO)c1 | O=C(O)CCc1cc[c]c(CO)c1 + [H] | 472.4
- methylthio: CSc1cccc(CCC(=O)O)c1 | CSc1[c]ccc(CCC(=O)O)c1 + [H] | 472.7
- methoxy: COc1cccc(CCC(=O)O)c1 | COc1[c]ccc(CCC(=O)O)c1 + [H] | 473.9
- acetamido: CC(=O)Nc1cccc(CCC(=O)O)c1 | CC(=O)Nc1[c]ccc(CCC(=O)O)c1 + [H] | 473.9
- mercapto: O=C(O)CCc1cccc(S)c1 | O=C(O)CCc1cc[c]c(S)c1 + [H] | 474.2
- amino: Nc1cccc(CCC(=O)O)c1 | Nc1[c]ccc(CCC(=O)O)c1 + [H] | 474.5
- formyl: O=Cc1cccc(CCC(=O)O)c1 | O=Cc1[c]ccc(CCC(=O)O)c1 + [H] | 475.2
- methoxycarbonyl: COC(=O)c1cccc(CCC(=O)O)c1 | COC(=O)c1[c]ccc(CCC(=O)O)c1 + [H] | 476.5
- hydroxy: O=C(O)CCc1cccc(O)c1 | O=C(O)CCc1cc[c]c(O)c1 + [H] | 476.6
- carboxy: O=C(O)CCc1cccc(C(=O)O)c1 | O=C(O)CCc1cc[c]c(C(=O)O)c1 + [H] | 477.2
- ethynyl: C#Cc1cccc(CCC(=O)O)c1 | C#Cc1[c]ccc(CCC(=O)O)c1 + [H] | 477.6
- bromo: O=C(O)CCc1cccc(Br)c1 | O=C(O)CCc1cc[c]c(Br)c1 + [H] | 478.0
- trifluoromethyl: O=C(O)CCc1cccc(C(F)(F)F)c1 | O=C(O)CCc1cc[c]c(C(F)(F)F)c1 + [H] | 478.7
- methylsulfonyl: CS(=O)(=O)c1cccc(CCC(=O)O)c1 | CS(=O)(=O)c1[c]ccc(CCC(=O)O)c1 + [H] | 479.4
- chloro: O=C(O)CCc1cccc(Cl)c1 | O=C(O)CCc1cc[c]c(Cl)c1 + [H] | 479.8
- cyano: N#Cc1cccc(CCC(=O)O)c1 | N#Cc1[c]ccc(CCC(=O)O)c1 + [H] | 479.9
- acetoxy: CC(=O)Oc1cccc(CCC(=O)O)c1 | CC(=O)Oc1[c]ccc(CCC(=O)O)c1 + [H] | 481.2
- fluoro: O=C(O)CCc1cccc(F)c1 | O=C(O)CCc1cc[c]c(F)c1 + [H] | 482.7
- nitro: O=C(O)CCc1cccc([N+](=O)[O-])c1 | O=C(O)CCc1cc[c]c([N+](=O)[O-])c1 + [H] | 484.2